## Conformers, computed (isolated molecules, atoms numbered as in the SMILES, hydrogens last, from a machine-learned potential, ±0.1 kcal/mol)

### CC(C)(C)NC(=O)NS(C)(=O)=O

conformer: shape | ΔE (kcal/mol)
- 1: C1-C2-N5-C6 -60°; C2-N5-C6-O7 -5°; N5-C6-N8-S9 23°; C6-N8-S9-C10 65°; hydrogen bond N5-H···O11 2.01 Å | 0.00
- 2: C1-C2-N5-C6 -180°; C2-N5-C6-O7 -4°; N5-C6-N8-S9 -163°; C6-N8-S9-C10 -67° | 4.23
- 3: C1-C2-N5-C6 -76°; C2-N5-C6-O7 -147°; N5-C6-N8-S9 -165°; C6-N8-S9-C10 -65° | 6.99

### CC(C)(C)NC(=O)N[SiH3]

- 1: C1-C2-N5-C6 179°; C2-N5-C6-O7 5°; N5-C6-N8-Si9 -178° | 0.00
- 2: C1-C2-N5-C6 -63°; C2-N5-C6-O7 5°; N5-C6-N8-Si9 -23° | 1.71
- 3: C1-C2-N5-C6 178°; C2-N5-C6-O7 -178°; N5-C6-N8-Si9 -180° | 2.73

### CC(C)(C)NC(=O)Nc1ccc(N)cc1

- 1: C1-C2-N5-C6 -63°; C2-N5-C6-O7 3°; N5-C6-N8-C9 13°; C6-N8-C9-C10 -76°; C11-C12-N13-H29 27° | 0.00
- 2: C1-C2-N5-C6 58°; C2-N5-C6-O7 7°; N5-C6-N8-C9 -5°; C6-N8-C9-C10 -69°; C11-C12-N13-H29 -26° | 0.15
- 3: C1-C2-N5-C6 -57°; C2-N5-C6-O7 -10°; N5-C6-N8-C9 176°; C6-N8-C9-C10 19°; C11-C12-N13-H29 -154° | 1.26
- 4: C1-C2-N5-C6 57°; C2-N5-C6-O7 10°; N5-C6-N8-C9 -176°; C6-N8-C9-C10 -24°; C11-C12-N13-H29 -27° | 1.32
- 5: C1-C2-N5-C6 -49°; C2-N5-C6-O7 156°; N5-C6-N8-C9 -180°; C6-N8-C9-C10 -169°; C11-C12-N13-H29 30° | 4.01

### CC(C)NC(=O)NBr

- 1: C1-C2-N4-C5 158°; C2-N4-C5-O6 -5°; N4-C5-N7-Br8 32° | 0.00
- 2: C1-C2-N4-C5 -63°; C2-N4-C5-O6 2°; N4-C5-N7-Br8 -33° | 1.58
- 3: C1-C2-N4-C5 72°; C2-N4-C5-O6 11°; N4-C5-N7-Br8 -165° | 2.76
- 4: C1-C2-N4-C5 78°; C2-N4-C5-O6 -9°; N4-C5-N7-Br8 165° | 3.11
- 5: C1-C2-N4-C5 79°; C2-N4-C5-O6 -148°; N4-C5-N7-Br8 58° | 3.89

### CC(C)NC(=O)N[C@H]1CO1

- 1: C1-C2-N4-C5 161°; C2-N4-C5-O6 -9°; N4-C5-N7-C8 24°; C5-N7-C8-C9 -151° | 0.00
- 2: C1-C2-N4-C5 -161°; C2-N4-C5-O6 9°; N4-C5-N7-C8 166°; C5-N7-C8-C9 -174° | 0.98
- 3: C1-C2-N4-C5 65°; C2-N4-C5-O6 -7°; N4-C5-N7-C8 25°; C5-N7-C8-C9 -151°; hydrogen bond N4-H···O10 2.28 Å | 1.75
- 4: C1-C2-N4-C5 172°; C2-N4-C5-O6 160°; N4-C5-N7-C8 167°; C5-N7-C8-C9 -177° | 2.15

### CC(C)NC(=O)NN(C)C

- 1: C1-C2-N4-C5 157°; C2-N4-C5-O6 2°; N4-C5-N7-N8 -21°; C5-N7-N8-C9 147° | 0.00
- 2: C1-C2-N4-C5 -66°; C2-N4-C5-O6 8°; N4-C5-N7-N8 -20°; C5-N7-N8-C9 148° | 1.35
- 3: C1-C2-N4-C5 71°; C2-N4-C5-O6 13°; N4-C5-N7-N8 -168°; C5-N7-N8-C9 -73° | 4.43
- 4: C1-C2-N4-C5 -111°; C2-N4-C5-O6 150°; N4-C5-N7-N8 -40°; C5-N7-N8-C9 -79° | 5.39
- 5: C1-C2-N4-C5 -163°; C2-N4-C5-O6 12°; N4-C5-N7-N8 -171°; C5-N7-N8-C9 79° | 5.64